**Acidities of CN(C)C1CCNS1 (calculated, gas phase, 298.15 K, ±0.5 kcal/mol)**

ion formed: atom; deprotonation enthalpy (kcal/mol)
CN(C)C1CC[N-]S1: N; 374.4